Computed proton affinities (isolated molecules, 298.15 K, ±0.6 kcal/mol)

C=Cc1cccc(C(=O)CCc2ccccc2)c1:

ion formed	atom	proton affinity (kcal/mol)
C=Cc1cccc(C(=[OH+])CCc2ccccc2)c1	O	212.8

C=Cc1cccc(C(=O)CCl)c1:

ion formed	atom	proton affinity (kcal/mol)
C=Cc1cccc(C(=[OH+])CCl)c1	O	205.2

C=Cc1cccc(C(=O)CF)c1:

ion formed	atom	proton affinity (kcal/mol)
C=Cc1cccc(C(=[OH+])CF)c1	O	205.1

C=Cc1cccc(C(=O)CNC(C)=O)c1:

ion formed	atom	proton affinity (kcal/mol)
C=Cc1cccc(C(=O)CNC(C)=[OH+])c1	O	218.3

C=Cc1cccc(C(=O)COC(C)=O)c1:

ion formed	atom	proton affinity (kcal/mol)
C=Cc1cccc(C(=[OH+])COC(C)=O)c1	O	210.8

C=Cc1cccc(C(=O)CS)c1:

ion formed	atom	proton affinity (kcal/mol)
C=Cc1cccc(C(=[OH+])CS)c1	O	203.3

C=Cc1cccc(C(=O)CSC)c1:

ion formed	atom	proton affinity (kcal/mol)
C=Cc1cccc(C(=[OH+])CSC)c1	O	212.1
C=Cc1cccc(C(=O)C[SH+]C)c1	S	206.5

C=Cc1cccc(C(=O)C[N+](=O)[O-])c1:

ion formed	atom	proton affinity (kcal/mol)
C=Cc1cccc(C(=[OH+])C[N+](=O)[O-])c1	O	201.2

CC(=O)CC(=O)c1cccc(C#N)c1:

ion formed	atom	proton affinity (kcal/mol)
CC(=O)CC(=[OH+])c1cccc(C#N)c1	O	206.9
CC(=O)CC(=O)c1cccc(C#[NH+])c1	N	194.2

CC(=O)CC(=O)c1cccc(C(C)(C)C)c1:

ion formed	atom	proton affinity (kcal/mol)
CC(=O)CC(=[OH+])c1cccc(C(C)(C)C)c1	O	217.0

CC(=O)CC(=O)c1cccc(C(C)=O)c1:

ion formed	atom	proton affinity (kcal/mol)
CC(=O)CC(=[OH+])c1cccc(C(C)=O)c1	O	213.3
CC(=O)CC(=O)c1cccc(C(C)=[OH+])c1	O	205.0

CC(=O)CC(=O)c1cccc(C(F)(F)F)c1:

ion formed	atom	proton affinity (kcal/mol)
CC(=O)CC(=[OH+])c1cccc(C(F)(F)F)c1	O	209.4